Computed conformers (isolated molecules, atoms numbered as in the SMILES, hydrogens last, machine-learned potential, ±0.4 kJ/mol):

CN[C@H]1CC[C@](C)(Nc2ccon2)[C@@]1(SCC(C)=O)S(C)(=O)=O

conformer	shape	relative energy (kJ/mol)
1	C1-N2-C3-C4 64°; C5-C6-N8-C9 69°; C6-N8-C9-C10 166°; C6-C14-S15-C16 71°; C14-S15-C16-C17 95°	0.0
2	C1-N2-C3-C4 147°; C5-C6-N8-C9 69°; C6-N8-C9-C10 167°; C6-C14-S15-C16 68°; C14-S15-C16-C17 96°	1.1
3	C1-N2-C3-C4 75°; C5-C6-N8-C9 68°; C6-N8-C9-C10 163°; C6-C14-S15-C16 -143°; C14-S15-C16-C17 -85°; hydrogen bond N2-H···O19 2.29 Å; hydrogen bond N2-H···O23 2.25 Å	11.1
4	C1-N2-C3-C4 64°; C5-C6-N8-C9 170°; C6-N8-C9-C10 -50°; C6-C14-S15-C16 70°; C14-S15-C16-C17 94°	13.2
5	C1-N2-C3-C4 75°; C5-C6-N8-C9 67°; C6-N8-C9-C10 164°; C6-C14-S15-C16 85°; C14-S15-C16-C17 110°	19.8

CN[C@H]1CC[C@@](C)(Nc2ccon2)[C@@]1(SCC(C)=O)S(C)(=O)=O

conformer	shape	relative energy (kJ/mol)
1	C1-N2-C3-C4 64°; C5-C6-N8-C9 -166°; C6-N8-C9-C10 -162°; C6-C14-S15-C16 69°; C14-S15-C16-C17 90°	0.0
2	C1-N2-C3-C4 142°; C5-C6-N8-C9 -49°; C6-N8-C9-C10 165°; C6-C14-S15-C16 57°; C14-S15-C16-C17 -161°; hydrogen bond N8-H···O22 1.87 Å	10.4
3	C1-N2-C3-C4 68°; C5-C6-N8-C9 -61°; C6-N8-C9-C10 -163°; C6-C14-S15-C16 -150°; C14-S15-C16-C17 -81°; hydrogen bond N2-H···O19 2.29 Å; hydrogen bond N8-H···O23 1.94 Å	11.3
4	C1-N2-C3-C4 75°; C5-C6-N8-C9 -54°; C6-N8-C9-C10 168°; C6-C14-S15-C16 -142°; C14-S15-C16-C17 -137°; hydrogen bond N2-H···O23 2.21 Å; hydrogen bond N8-H···O22 1.85 Å	14.2
5	C1-N2-C3-C4 69°; C5-C6-N8-C9 -63°; C6-N8-C9-C10 -162°; C6-C14-S15-C16 80°; C14-S15-C16-C17 111°; hydrogen bond N8-H···O22 1.94 Å	21.9

COC(=O)[C@H]1CCCS[C@H]1Br

conformer	shape	relative energy (kJ/mol)
1	C1-O2-C3-O4 -3°; O2-C3-C5-C6 -177°; C3 on C5 equatorial; Br11 on C10 axial	0.0
2	C1-O2-C3-O4 2°; O2-C3-C5-C6 4°; C3 on C5 equatorial; Br11 on C10 axial	3.4
3	C1-O2-C3-O4 -2°; O2-C3-C5-C6 -177°	20.9
4	C1-O2-C3-O4 -3°; O2-C3-C5-C6 131°; C3 on C5 axial; Br11 on C10 equatorial	24.3

COC(=O)[C@H]1CCCS[C@@H]1Br

conformer	shape	relative energy (kJ/mol)
1	C1-O2-C3-O4 -2°; O2-C3-C5-C6 -172°; C3 on C5 axial; Br11 on C10 axial	0.0
2	C1-O2-C3-O4 0°; O2-C3-C5-C6 20°; C3 on C5 axial; Br11 on C10 axial	3.8
3	C1-O2-C3-O4 -1°; O2-C3-C5-C6 106°; C3 on C5 equatorial; Br11 on C10 equatorial	6.8
4	C1-O2-C3-O4 3°; O2-C3-C5-C6 -77°; C3 on C5 equatorial; Br11 on C10 equatorial	9.2
5	C1-O2-C3-O4 0°; O2-C3-C5-C6 88°	18.5

COC(=O)C/C=C/C(=O)CO

conformer	shape	relative energy (kJ/mol)
1	C1-O2-C3-O4 -1°; O2-C3-C5-C6 168°; C3-C5-C6-C7 -133°; C6-C7-C8-O9 179°; C7-C8-C10-O11 -180°; hydrogen bond O11-H···O9 1.99 Å	0.0
2	C1-O2-C3-O4 -1°; O2-C3-C5-C6 166°; C3-C5-C6-C7 -131°; C6-C7-C8-O9 3°; C7-C8-C10-O11 -180°; hydrogen bond O11-H···O9 2.02 Å	2.3
3	C1-O2-C3-O4 -1°; O2-C3-C5-C6 163°; C3-C5-C6-C7 -3°; C6-C7-C8-O9 -2°; C7-C8-C10-O11 180°; hydrogen bond O11-H···O9 2.02 Å	3.9

NN1CC[C@H](S)C1

conformer	shape	relative energy (kJ/mol)
1	H8-N1-N2-C3 164°; C4-C5-S6-H15 -62°	0.0
2	H8-N1-N2-C3 -164°; C4-C5-S6-H15 -60°	0.6
3	H8-N1-N2-C3 -80°; C4-C5-S6-H15 177°	0.7
4	H8-N1-N2-C3 -80°; C4-C5-S6-H15 -61°	0.7
5	H8-N1-N2-C3 -164°; C4-C5-S6-H15 176°	1.0